# Conformers, computed (gas phase, atoms numbered as in the SMILES, hydrogens last, ±0.1 kcal/mol)

## NNc1nccnc1C(=O)O[C@H]1CCCOC1

conformer: shape | relative energy (kcal/mol)
- 1: H18-N1-N2-C3 61°; N1-N2-C3-N4 -3°; N7-C8-C9-O10 179°; C8-C9-O11-C12 -180°; C9-O11-C12-C13 82°; O11 on C12 equatorial; hydrogen bond N2-H···O10 1.94 Å | 0.00
- 2: H18-N1-N2-C3 47°; N1-N2-C3-N4 5°; N7-C8-C9-O10 -177°; C8-C9-O11-C12 -179°; C9-O11-C12-C13 82°; O11 on C12 axial; hydrogen bond N2-H···O10 1.94 Å | 0.72
- 3: H18-N1-N2-C3 60°; N1-N2-C3-N4 -2°; N7-C8-C9-O10 180°; C8-C9-O11-C12 179°; C9-O11-C12-C13 -64°; O11 on C12 equatorial; hydrogen bond N2-H···O10 1.93 Å | 2.96

## NNc1nccnc1NS(=O)(=O)c1nocc1F

- 1: H19-N1-N2-C3 -79°; N1-N2-C3-N4 10°; N7-C8-N9-S10 -100°; C8-N9-S10-O11 167°; N9-S10-C13-N14 -112°; hydrogen bond N2-H···O12 2.12 Å | 0.00
- 2: H19-N1-N2-C3 -22°; N1-N2-C3-N4 -9°; N7-C8-N9-S10 9°; C8-N9-S10-O11 -174°; N9-S10-C13-N14 -34° | 1.58